Conformers (computed, isolated molecules, atoms numbered as in the SMILES, hydrogens last, ±0.004 eV)

**FC(F)(F)C/C=C/Cc1ccccc1**

conformer: shape | relative energy (eV)
1: F1-C2-C5-C6 59°; C2-C5-C6-C7 119°; C6-C7-C8-C9 1°; C7-C8-C9-C10 -90° | 0.000
2: F1-C2-C5-C6 -180°; C2-C5-C6-C7 -117°; C6-C7-C8-C9 -119°; C7-C8-C9-C10 -131° | 0.001
3: F1-C2-C5-C6 -178°; C2-C5-C6-C7 -114°; C6-C7-C8-C9 -117°; C7-C8-C9-C10 -128° | 0.001
4: F1-C2-C5-C6 -177°; C2-C5-C6-C7 -114°; C6-C7-C8-C9 121°; C7-C8-C9-C10 -60° | 0.011
5: F1-C2-C5-C6 -59°; C2-C5-C6-C7 -121°; C6-C7-C8-C9 118°; C7-C8-C9-C10 98° | 0.014

**C#CC(=O)c1cncnc1CF**

1: C2-C3-C5-C6 0°; N9-C10-C11-F12 0° | 0.000
2: C2-C3-C5-C6 27°; N9-C10-C11-F12 -126° | 0.020
3: C2-C3-C5-C6 -140°; N9-C10-C11-F12 -136° | 0.053
4: C2-C3-C5-C6 147°; N9-C10-C11-F12 -89° | 0.113

**NN(c1ccc(Cl)cc1)C(F)F**

1: H13-N1-N2-C3 98°; N1-N2-C3-C4 -11°; N1-N2-C10-F11 -64° | 0.000
2: H13-N1-N2-C3 -94°; N1-N2-C3-C4 -44°; N1-N2-C10-F11 53° | 0.002
3: H13-N1-N2-C3 -76°; N1-N2-C3-C4 -160°; N1-N2-C10-F11 -148° | 0.046
4: H13-N1-N2-C3 -85°; N1-N2-C3-C4 -133°; N1-N2-C10-F11 -54° | 0.106
5: H13-N1-N2-C3 -146°; N1-N2-C3-C4 -145°; N1-N2-C10-F11 -162° | 0.125

**COP(=O)(OC)Oc1cccc(C)c1**

1: C1-O2-P3-O4 -39°; O2-P3-O5-C6 -171°; O2-P3-O7-C8 71°; P3-O7-C8-C9 -130° | 0.000
2: C1-O2-P3-O4 43°; O2-P3-O5-C6 -89°; O2-P3-O7-C8 -177°; P3-O7-C8-C9 -50° | 0.004
3: C1-O2-P3-O4 -27°; O2-P3-O5-C6 84°; O2-P3-O7-C8 -60°; P3-O7-C8-C9 -65° | 0.023
4: C1-O2-P3-O4 49°; O2-P3-O5-C6 56°; O2-P3-O7-C8 -177°; P3-O7-C8-C9 -14° | 0.028
5: C1-O2-P3-O4 24°; O2-P3-O5-C6 53°; O2-P3-O7-C8 62°; P3-O7-C8-C9 61° | 0.033

**CP(C)[C@H]1C[C@@H](Cc2ccnnc2)CN1P(C)C**

1: C1-P2-C4-C5 -176°; C5-C6-C7-C8 179°; C6-C7-C8-C9 79°; C14-N15-P16-C17 63° | 0.000
2: C1-P2-C4-C5 71°; C5-C6-C7-C8 179°; C6-C7-C8-C9 -102°; C14-N15-P16-C17 63° | 0.000
3: C1-P2-C4-C5 171°; C5-C6-C7-C8 180°; C6-C7-C8-C9 77°; C14-N15-P16-C17 -38° | 0.005
4: C1-P2-C4-C5 170°; C5-C6-C7-C8 -61°; C6-C7-C8-C9 103°; C14-N15-P16-C17 -39° | 0.014
5: C1-P2-C4-C5 175°; C5-C6-C7-C8 -64°; C6-C7-C8-C9 -74°; C14-N15-P16-C17 -94° | 0.020

**O=C(/C=C/CC1CC1)CBr**

1: O1-C2-C3-C4 2°; C3-C4-C5-C6 -3°; C4-C5-C6-C7 153°; O1-C2-C9-Br10 -119° | 0.000
2: O1-C2-C3-C4 -177°; C3-C4-C5-C6 4°; C4-C5-C6-C7 -152°; O1-C2-C9-Br10 -107° | 0.013
3: O1-C2-C3-C4 1°; C3-C4-C5-C6 -117°; C4-C5-C6-C7 -153°; O1-C2-C9-Br10 -118° | 0.013
4: O1-C2-C3-C4 2°; C3-C4-C5-C6 -115°; C4-C5-C6-C7 83°; O1-C2-C9-Br10 -118° | 0.022
5: O1-C2-C3-C4 0°; C3-C4-C5-C6 120°; C4-C5-C6-C7 -152°; O1-C2-C9-Br10 -119° | 0.024